Calculated enthalpies of homolysis (gas phase, 298.15 K, ±2 kJ/mol)

**Nc1nccc(Cl)n1**

{"bond": "C-H", "radicals_formed": "Nc1nc[c]c(Cl)n1 + hydrogen atom ([H])", "enthalpy_of_homolysis_kj_per_mol": 491}
{"bond": "C-N", "radicals_formed": "amino radical ([NH2]) + Clc1ccn[c]n1", "enthalpy_of_homolysis_kj_per_mol": 471}
{"bond": "C-H", "radicals_formed": "Nc1n[c]cc(Cl)n1 + hydrogen atom ([H])", "enthalpy_of_homolysis_kj_per_mol": 449}
{"bond": "N-H", "radicals_formed": "[NH]c1nccc(Cl)n1 + hydrogen atom ([H])", "enthalpy_of_homolysis_kj_per_mol": 440}
{"bond": "C-Cl", "radicals_formed": "Nc1n[c]ccn1 + chlorine atom ([Cl])", "enthalpy_of_homolysis_kj_per_mol": 387}

**O=Cc1ccnc(F)n1**

{"bond": "C-F", "radicals_formed": "O=Cc1ccn[c]n1 + fluorine atom ([F])", "enthalpy_of_homolysis_kj_per_mol": 541}
{"bond": "C-H", "radicals_formed": "O=Cc1[c]cnc(F)n1 + hydrogen atom ([H])", "enthalpy_of_homolysis_kj_per_mol": 494}
{"bond": "C-H", "radicals_formed": "O=Cc1c[c]nc(F)n1 + hydrogen atom ([H])", "enthalpy_of_homolysis_kj_per_mol": 455}
{"bond": "C-H", "radicals_formed": "O=[C]c1ccnc(F)n1 + hydrogen atom ([H])", "enthalpy_of_homolysis_kj_per_mol": 394}
{"bond": "C-C", "radicals_formed": "formyl radical ([CH]=O) + Fc1n[c]ccn1", "enthalpy_of_homolysis_kj_per_mol": 386}